**Conformers (calculated, isolated molecules, atoms numbered as in the SMILES, hydrogens last, ±0.1 kcal/mol)**

COC(=O)Oc1onc(Cl)c1F:

conformer  shape                                                 ΔE (kcal/mol)
1          C1-O2-C3-O4 0°; O2-C3-O5-C6 -179°; C3-O5-C6-O7 92°    0.00
2          C1-O2-C3-O4 1°; O2-C3-O5-C6 4°; C3-O5-C6-O7 83°       1.76
3          C1-O2-C3-O4 179°; O2-C3-O5-C6 179°; C3-O5-C6-O7 -96°  3.70

CO[C@@H](C)C(=O)c1cnc[nH]1:

conformer  shape                                                                                   ΔE (kcal/mol)
1          C1-O2-C3-C4 168°; O2-C3-C5-O6 147°; C3-C5-C7-C8 2°                                      0.00
2          C1-O2-C3-C4 168°; O2-C3-C5-O6 145°; C3-C5-C7-C8 -173°; hydrogen bond N11-H···O2 2.09 Å  1.25
3          C1-O2-C3-C4 171°; O2-C3-C5-O6 -20°; C3-C5-C7-C8 -5°                                     1.67
4          C1-O2-C3-C4 75°; O2-C3-C5-O6 157°; C3-C5-C7-C8 2°                                       1.84
5          C1-O2-C3-C4 -59°; O2-C3-C5-O6 -143°; C3-C5-C7-C8 -2°                                    2.07

C=C[C@@]1(CCO)O[C@@H]2O[C@@H]2[C@@](F)(OC(F)(F)F)[C@@]1(O)NCC(C)=O:

conformer  shape                                                                                                                                                              ΔE (kcal/mol)
1          C1-C2-C3-C4 -108°; C2-C3-C4-C5 65°; C3-C4-C5-O6 -177°; C4-C5-O6-H32 -63°; C10-C11-O13-C14 -87°; hydrogen bond O19-H···O9 2.01 Å; hydrogen bond N20-H···O24 2.09 Å  0.00
2          C1-C2-C3-C4 -103°; C2-C3-C4-C5 174°; C3-C4-C5-O6 86°; C4-C5-O6-H32 -70°; C10-C11-O13-C14 -82°; hydrogen bond O6-H···O19 1.90 Å; hydrogen bond O19-H···O9 1.93 Å    0.81
3          C1-C2-C3-C4 36°; C2-C3-C4-C5 66°; C3-C4-C5-O6 -178°; C4-C5-O6-H32 65°; C10-C11-O13-C14 -85°; hydrogen bond O19-H···O9 1.97 Å; hydrogen bond N20-H···O24 2.11 Å     2.18
4          C1-C2-C3-C4 -98°; C2-C3-C4-C5 -38°; C3-C4-C5-O6 -171°; C4-C5-O6-H32 -63°; C10-C11-O13-C14 -85°; hydrogen bond O19-H···O9 1.96 Å                                    2.90
5          C1-C2-C3-C4 -105°; C2-C3-C4-C5 57°; C3-C4-C5-O6 -88°; C4-C5-O6-H32 -71°; C10-C11-O13-C14 -85°                                                                      5.63

OCC[C@@H](Cl)c1ccccc1:

conformer  shape                                                                       ΔE (kcal/mol)
1          H12-O1-C2-C3 178°; O1-C2-C3-C4 -59°; C2-C3-C4-Cl5 178°; C3-C4-C6-C7 110°    0.00
2          H12-O1-C2-C3 -170°; O1-C2-C3-C4 61°; C2-C3-C4-Cl5 65°; C3-C4-C6-C7 117°     0.09
3          H12-O1-C2-C3 72°; O1-C2-C3-C4 60°; C2-C3-C4-Cl5 66°; C3-C4-C6-C7 116°       0.78
4          H12-O1-C2-C3 -63°; O1-C2-C3-C4 80°; C2-C3-C4-Cl5 176°; C3-C4-C6-C7 111°     0.84
5          H12-O1-C2-C3 -175°; O1-C2-C3-C4 -176°; C2-C3-C4-Cl5 177°; C3-C4-C6-C7 117°  1.63

C[Si](C)(C)[C@@H]1O[C@H]1c1ccc(C(F)(F)F)cc1:

conformer  shape                                                      ΔE (kcal/mol)
1          C1-Si2-C5-O6 -70°; O6-C7-C8-C9 -163°; C10-C11-C12-F13 10°  0.00
2          C1-Si2-C5-O6 48°; O6-C7-C8-C9 15°; C10-C11-C12-F13 6°      0.05

CCc1nnc(O[C@@H](c2ccccc2)[C@@H](O)C#N)s1:

conformer  shape                                                                                                                      ΔE (kcal/mol)
1          C1-C2-C3-N4 113°; N5-C6-O7-C8 13°; C6-O7-C8-C9 148°; O7-C8-C9-C10 41°; O7-C8-C15-O16 51°; hydrogen bond O16-H···N5 2.03 Å  0.00
2          C1-C2-C3-N4 -109°; N5-C6-O7-C8 4°; C6-O7-C8-C9 162°; O7-C8-C9-C10 38°; O7-C8-C15-O16 -177°                                 0.35
3          C1-C2-C3-N4 120°; N5-C6-O7-C8 7°; C6-O7-C8-C9 76°; O7-C8-C9-C10 -144°; O7-C8-C15-O16 179°                                  0.60
4          C1-C2-C3-N4 117°; N5-C6-O7-C8 5°; C6-O7-C8-C9 76°; O7-C8-C9-C10 42°; O7-C8-C15-O16 -55°                                    1.68